Calculated tautomers (gas phase, 298.15 K, ±0.02 eV)

| tautomer A | tautomer B | ΔH (A to B) (eV) | ΔG (A to B) (eV) | B at equilibrium (%) |
| --- | --- | --- | --- | --- |
| CNC(=O)Cc1ccco1 | CN=C(O)Cc1ccco1 | 0.629 | 0.654 | <1 |
| CNC(=O)Cc1ccco1 | CNC(O)=Cc1ccco1 | 0.714 | 0.768 | <1 |